Calculated conformers (isolated molecules, atoms numbered as in the SMILES, hydrogens last, ±0.004 eV)

**CN(CS(=O)(=O)N[C@H]1NCN[C@@H]2SCC[C@@H]12)c1cnc[nH]1**

conformer	shape	energy above the lowest (eV)
1	C1-N2-C3-S4 129°; N2-C3-S4-O5 -171°; C3-S4-N7-C8 108°; S4-N7-C8-N9 80°; C1-N2-C17-C18 3°; N7 on C8 axial; S13 on C12 equatorial; C15 on C16 equatorial; hydrogen bond N21-H···O6 1.96 Å	0.000
2	C1-N2-C3-S4 -60°; N2-C3-S4-O5 72°; C3-S4-N7-C8 -110°; S4-N7-C8-N9 142°; C1-N2-C17-C18 -91°; N7 on C8 axial; S13 on C12 equatorial; C15 on C16 equatorial; hydrogen bond N21-H···O6 2.00 Å	0.013
3	C1-N2-C3-S4 -83°; N2-C3-S4-O5 -169°; C3-S4-N7-C8 -66°; S4-N7-C8-N9 97°; C1-N2-C17-C18 -6°; hydrogen bond N21-H···N9 2.04 Å	0.151
4	C1-N2-C3-S4 -171°; N2-C3-S4-O5 46°; C3-S4-N7-C8 112°; S4-N7-C8-N9 69°; C1-N2-C17-C18 -33°; N7 on C8 axial; S13 on C12 equatorial; C15 on C16 equatorial	0.157
5	C1-N2-C3-S4 -60°; N2-C3-S4-O5 64°; C3-S4-N7-C8 -77°; S4-N7-C8-N9 79°; C1-N2-C17-C18 110°; N7 on C8 axial; S13 on C12 equatorial; C15 on C16 equatorial	0.210

**CN(CS(=O)(=O)c1cnc(B(O)OCN)cn1)c1ccn[nH]1**

conformer	shape	energy above the lowest (eV)
1	C1-N2-C3-S4 -119°; N2-C3-S4-O5 166°; C3-S4-C7-C8 -128°; N9-C10-B11-O12 0°; C10-B11-O12-H29 0°; hydrogen bond O12-H···N9 2.29 Å	0.000
2	C1-N2-C3-S4 -118°; N2-C3-S4-O5 166°; C3-S4-C7-C8 -128°; N9-C10-B11-O12 0°; C10-B11-O12-H29 0°; hydrogen bond O12-H···N9 2.28 Å	0.003
3	C1-N2-C3-S4 66°; N2-C3-S4-O5 -51°; C3-S4-C7-C8 -127°; N9-C10-B11-O12 -13°; C10-B11-O12-H29 4°; hydrogen bond O12-H···N9 2.16 Å	0.089
4	C1-N2-C3-S4 -64°; N2-C3-S4-O5 61°; C3-S4-C7-C8 -99°; N9-C10-B11-O12 3°; C10-B11-O12-H29 168°; hydrogen bond O12-H···N15 1.97 Å	0.109
5	C1-N2-C3-S4 -64°; N2-C3-S4-O5 -167°; C3-S4-C7-C8 -100°; N9-C10-B11-O12 -171°; C10-B11-O12-H29 -178°	0.168

**CN(CS(C)(=O)=O)[C@]12CCCC[C@@H]1CN2**

conformer	shape	energy above the lowest (eV)
1	C1-N2-C3-S4 85°; N2-C3-S4-C5 -52°; C1-N2-C8-C9 171°; N2 on C8 axial; N15 on C8 equatorial; C14 on C13 equatorial	0.000
2	C1-N2-C3-S4 -110°; N2-C3-S4-C5 50°; C1-N2-C8-C9 165°; N2 on C8 axial; N15 on C8 equatorial; C14 on C13 equatorial	0.022

**CN(CS(C)(=O)=O)c1c[nH]c([C@](C)(Cl)P(C)C)n1**

conformer	shape	energy above the lowest (eV)
1	C1-N2-C3-S4 -68°; N2-C3-S4-C5 -64°; C1-N2-C8-C9 -6°; N10-C11-C12-C13 139°; C11-C12-P15-C16 41°	0.000
2	C1-N2-C3-S4 94°; N2-C3-S4-C5 59°; C1-N2-C8-C9 -7°; N10-C11-C12-C13 128°; C11-C12-P15-C16 162°	0.033
3	C1-N2-C3-S4 93°; N2-C3-S4-C5 60°; C1-N2-C8-C9 -6°; N10-C11-C12-C13 132°; C11-C12-P15-C16 162°	0.034
4	C1-N2-C3-S4 -68°; N2-C3-S4-C5 -64°; C1-N2-C8-C9 -6°; N10-C11-C12-C13 154°; C11-C12-P15-C16 -173°	0.049
5	C1-N2-C3-S4 -94°; N2-C3-S4-C5 -60°; C1-N2-C8-C9 7°; N10-C11-C12-C13 159°; C11-C12-P15-C16 -70°	0.068